Enthalpies of isomers (calculated, gas phase, 298.15 K):

C9H12S (±0.009 eV)

| isomer | enthalpy above the lowest of these (eV) |
| --- | --- |
| CC[C@@H]1C[C@@H]1c1cccs1 | 0.015 |
| CC[C@@H]1C[C@H]1c1cccs1 | 0.000 |

C9H9FO3 (±0.02 eV)

| isomer | enthalpy above the lowest of these (eV) |
| --- | --- |
| O=Cc1c(F)cccc1CC(O)O | 0.263 |
| O=C(O)[C@@H](F)COc1ccccc1 | 0.201 |
| COC(=O)c1cccc(OCF)c1 | 0.194 |
| COC(=O)OCc1ccc(F)cc1 | 0.000 |

C8H11NO2 (±0.009 eV)

| isomer | enthalpy above the lowest of these (eV) |
| --- | --- |
| C#C[C@@H]1CCC[C@H](C(=O)O)N1 | 0.041 |
| C#C[C@@H]1CCC[C@@H](C(=O)O)N1 | 0.000 |

C11H17F3O3 (±0.012 eV)

| isomer | enthalpy above the lowest of these (eV) |
| --- | --- |
| FC(F)(F)O[C@@H]1CC[C@@H]2OCCCOC[C@H]2C1 | 0.024 |
| FC(F)(F)O[C@@H]1CC[C@H]2OCCCOC[C@@H]2C1 | 0.019 |
| FC(F)(F)O[C@@H]1CC[C@H]2OCCCOC[C@H]2C1 | 0.010 |
| FC(F)(F)O[C@@H]1CC[C@@H]2OCCCOC[C@@H]2C1 | 0.000 |

C9H19OPSi (±0.02 eV)

| isomer | enthalpy above the lowest of these (eV) |
| --- | --- |
| CP(C)[C@@H]1C[C@H]1C(=O)[Si](C)(C)C | 0.536 |
| CP(C)[C@@H](C=O)/C=C/[Si](C)(C)C | 0.246 |
| CP(C)/C=C\[C@@H](C=O)[Si](C)(C)C | 0.169 |
| CP(C)CC(=O)/C=C/[Si](C)(C)C | 0.000 |

C11H11N5O3S (±0.04 eV)

| isomer | enthalpy above the lowest of these (eV) |
| --- | --- |
| O=[N+]([O-])[C@@H](/C=C(\CCO)c1cnccn1)c1ncns1 | 1.803 |
| CS(=O)(=O)c1cnc(/C=C(\NO)c2ccccn2)nn1 | 1.656 |
| C[C@@H](c1cn[nH]n1)c1ccc2cnoc2c1S(N)(=O)=O | 0.315 |
| O=C(Nc1cccs1)N[C@@H]1Cc2cnnnc2OCO1 | 0.000 |

C10H10O3 (±0.01 eV)

| isomer | enthalpy above the lowest of these (eV) |
| --- | --- |
| CC(=O)O[C@@H]1O[C@@H]1c1ccccc1 | 0.015 |
| CC(=O)O[C@@H]1O[C@H]1c1ccccc1 | 0.000 |

C14H26N2O2S (±0.013 eV)

| isomer | enthalpy above the lowest of these (eV) |
| --- | --- |
| NC[C@@H]1CC[C@@H]2[C@@H]1CCN[C@H]2[C@@H](O)[C@H]1COCSC1 | 0.187 |
| NC[C@@H]1CC[C@@H]2[C@H]1CCN[C@H]2[C@@H](O)[C@@H]1COCSC1 | 0.164 |
| NC[C@@H]1CC[C@H]2[C@@H]1CCN[C@H]2[C@@H](O)[C@@H]1COCSC1 | 0.137 |
| NC[C@@H]1CC[C@@H]2[C@H]1CCN[C@@H]2[C@H](O)[C@@H]1COCSC1 | 0.000 |